# Enthalpies of isomers, calculated (isolated molecules, 298.15 K)

## C10H12O (±0.2 kcal/mol)

isomer: ΔH relative to the lowest isomer listed (kcal/mol)
- C#C[C@H]1CCC=C[C@H]1[C@H]1CO1: 0.9
- C#C[C@H]1CCC=C[C@H]1[C@@H]1CO1: 0.7
- C#C[C@H]1CCC=C[C@@H]1[C@H]1CO1: 0.3
- C#C[C@H]1CCC=C[C@@H]1[C@@H]1CO1: 0.0

## C7H12NP (±0.19 kcal/mol)

- CC#CC/N=C\P(C)C: 2.2
- CC#CC/N=C/P(C)C: 0.0

## C12H16N6O2SSi (±0.3 kcal/mol)

- CC[Si](C)(C)c1ncncc1C(=O)Nc1nsnc1/C=N\O: 3.8
- CC[Si](C)(C)c1ncncc1C(=O)Nc1nsnc1/C=N/O: 0.0

## C14H14N4O2 (±0.9 kcal/mol)

- C#C[C@](OCNN)(Oc1ccccc1)c1ccncn1: 53.2
- CO[C@H](c1cccc2cnccc12)[C@@H](C)c1nnno1: 17.3
- C=Cc1[nH]c2c(c1C(=O)Nc1ncno1)CC[C@H]2C=C: 10.6
- Nc1cc2c(cc1OC(=O)c1cnnnc1)CCCC2: 0.0